Heats of reaction (computed, isolated molecules, 298.15 K, machine-learned potential, ±0.8 kcal/mol):

{"reaction": "O=[N+]([O-])c1cccc(CCS)c1 + methane, C ⇌ CCS + Cc1cccc([N+](=O)[O-])c1", "delta_h_kcal_per_mol": 3.1}
{"reaction": "O=[N+]([O-])c1cccc(CCS)c1 + nitric acid, O[N+](=O)[O-] ⇌ O=[N+]([O-])c1cc(CCS)cc([N+](=O)[O-])c1 + water, O", "delta_h_kcal_per_mol": -27.3}
{"reaction": "O=[N+]([O-])c1cccc(CCS)c1 + chlorine, ClCl ⇌ O=[N+]([O-])c1cccc(CC(S)Cl)c1 + hydrogen chloride, Cl", "delta_h_kcal_per_mol": -27.6}
{"reaction": "O=[N+]([O-])c1cccc(CCS)c1 + chlorine, ClCl ⇌ O=[N+]([O-])c1cc(CCS)ccc1Cl + hydrogen chloride, Cl", "delta_h_kcal_per_mol": -22.1}
{"reaction": "O=[N+]([O-])c1cccc(CCS)c1 + chlorine, ClCl ⇌ O=[N+]([O-])c1cccc(CCS)c1Cl + hydrogen chloride, Cl", "delta_h_kcal_per_mol": -22.5}
{"reaction": "O=[N+]([O-])c1cccc(CCS)c1 + 3 hydrogen, [H][H] ⇌ Nc1cccc(CCS)c1 + 2 water, O", "delta_h_kcal_per_mol": -109.6}
{"reaction": "O=[N+]([O-])c1cccc(CCS)c1 + chlorine, ClCl ⇌ O=[N+]([O-])c1cccc(C(Cl)CS)c1 + hydrogen chloride, Cl", "delta_h_kcal_per_mol": -29.0}
{"reaction": "O=[N+]([O-])c1cccc(CCS)c1 + nitric acid, O[N+](=O)[O-] ⇌ O=[N+]([O-])c1cccc(CCS)c1[N+](=O)[O-] + water, O", "delta_h_kcal_per_mol": -19.1}
{"reaction": "CC(=O)CC(=O)N=CCC(=O)O + methylamine, CN ⇌ CN=C(C)CC(=O)N=CCC(=O)O + water, O", "delta_h_kcal_per_mol": -0.1}
{"reaction": "CC(=O)CC(=O)N=CCC(=O)O + methanol, CO ⇌ COC(C)(O)CC(=O)N=CCC(=O)O", "delta_h_kcal_per_mol": -11.8}
{"reaction": "CC(=O)CC(=O)N=CCC(=O)O + methylamine, CN ⇌ CNC(=O)CC=NC(=O)CC(C)=O + water, O", "delta_h_kcal_per_mol": -9.6}
{"reaction": "CC(=O)CC(=O)N=CCC(=O)O + hydrogen, [H][H] ⇌ CC(O)CC(=O)N=CCC(=O)O", "delta_h_kcal_per_mol": -16.5}
{"reaction": "CC(=O)CC(=O)N=CCC(=O)O + chlorine, ClCl ⇌ CC(=O)CC(=O)N=CC(Cl)C(=O)O + hydrogen chloride, Cl", "delta_h_kcal_per_mol": -21.3}
{"reaction": "CC(=O)CC(=O)N=CCC(=O)O + hydroxylamine, NO ⇌ CC(CC(=O)N=CCC(=O)O)=NO + water, O", "delta_h_kcal_per_mol": -11.5}
{"reaction": "CC(=O)CC(=O)N=CCC(=O)O + hydrogen cyanide, C#N ⇌ CC(O)(C#N)CC(=O)N=CCC(=O)O", "delta_h_kcal_per_mol": -12.1}
{"reaction": "CC(=O)CC(=O)N=CCC(=O)O + hydrogen, [H][H] ⇌ CC(=O)CC(=O)NCCC(=O)O", "delta_h_kcal_per_mol": -36.5}
{"reaction": "CP(C)CCC=O + water, O ⇌ CP(C)CCC(O)O", "delta_h_kcal_per_mol": -8.0}
{"reaction": "CP(C)CCC=O + methylamine, CN ⇌ CN=CCCP(C)C + water, O", "delta_h_kcal_per_mol": -4.1}
{"reaction": "CP(C)CCC=O + hydrogen, [H][H] ⇌ CP(C)CCCO", "delta_h_kcal_per_mol": -17.4}
{"reaction": "CP(C)CCC=O + methane, C ⇌ formaldehyde, C=O + CCCP(C)C", "delta_h_kcal_per_mol": 11.0}
{"reaction": "CP(C)CCC=O + hydroxylamine, NO ⇌ CP(C)CCC=NO + water, O", "delta_h_kcal_per_mol": -12.1}
{"reaction": "CP(C)CCC=O + methane, C ⇌ acetaldehyde, CC=O + CCP(C)C", "delta_h_kcal_per_mol": 2.9}
{"reaction": "CP(C)CCC=O + hydrogen cyanide, C#N ⇌ CP(C)CCC(O)C#N", "delta_h_kcal_per_mol": -14.8}
{"reaction": "CP(C)CCC=O + chlorine, ClCl ⇌ CP(C)CC(Cl)C=O + hydrogen chloride, Cl", "delta_h_kcal_per_mol": -27.7}
{"reaction": "O=[N+]([O-])CNS(=O)(=O)c1ccccc1 + chlorine, ClCl ⇌ O=[N+]([O-])CNS(=O)(=O)c1ccccc1Cl + hydrogen chloride, Cl", "delta_h_kcal_per_mol": -26.3}
{"reaction": "O=[N+]([O-])CNS(=O)(=O)c1ccccc1 + nitric acid, O[N+](=O)[O-] ⇌ O=[N+]([O-])CNS(=O)(=O)c1cccc([N+](=O)[O-])c1 + water, O", "delta_h_kcal_per_mol": -27.9}
{"reaction": "O=[N+]([O-])CNS(=O)(=O)c1ccccc1 + chlorine, ClCl ⇌ O=[N+]([O-])CNS(=O)(=O)c1ccc(Cl)cc1 + hydrogen chloride, Cl", "delta_h_kcal_per_mol": -28.6}
{"reaction": "O=[N+]([O-])CNS(=O)(=O)c1ccccc1 + 3 hydrogen, [H][H] ⇌ NCNS(=O)(=O)c1ccccc1 + 2 water, O", "delta_h_kcal_per_mol": -105.8}
{"reaction": "O=[N+]([O-])CNS(=O)(=O)c1ccccc1 + nitric acid, O[N+](=O)[O-] ⇌ O=[N+]([O-])CNS(=O)(=O)c1ccccc1[N+](=O)[O-] + water, O", "delta_h_kcal_per_mol": -24.3}
{"reaction": "O=[N+]([O-])CNS(=O)(=O)c1ccccc1 + chlorine, ClCl ⇌ O=[N+]([O-])C(Cl)NS(=O)(=O)c1ccccc1 + hydrogen chloride, Cl", "delta_h_kcal_per_mol": -23.6}
{"reaction": "c1snc2c1CCCO2 + chlorine, ClCl ⇌ Clc1snc2c1CCCO2 + hydrogen chloride, Cl", "delta_h_kcal_per_mol": -26.8}
{"reaction": "c1snc2c1CCCO2 + chlorine, ClCl ⇌ ClC1CCc2csnc2O1 + hydrogen chloride, Cl", "delta_h_kcal_per_mol": -32.3}
{"reaction": "c1snc2c1CCCO2 + chlorine, ClCl ⇌ ClC1COc2nscc2C1 + hydrogen chloride, Cl", "delta_h_kcal_per_mol": -29.6}
{"reaction": "c1snc2c1CCCO2 + nitric acid, O[N+](=O)[O-] ⇌ O=[N+]([O-])c1snc2c1CCCO2 + water, O", "delta_h_kcal_per_mol": -25.2}
{"reaction": "CS(=O)(=O)C(CBr)C(=O)NCCN + chlorine, ClCl ⇌ CS(=O)(=O)C(C(=O)NCCN)C(Cl)Br + hydrogen chloride, Cl", "delta_h_kcal_per_mol": -20.8}
{"reaction": "CS(=O)(=O)C(CBr)C(=O)NCCN + water, O ⇌ CS(=O)(=O)C(CBr)C(=O)O + NCCN", "delta_h_kcal_per_mol": 12.4}
{"reaction": "CS(=O)(=O)C(CBr)C(=O)NCCN + chlorine, ClCl ⇌ NCCNC(=O)C(CBr)S(=O)(=O)CCl + hydrogen chloride, Cl", "delta_h_kcal_per_mol": -21.2}
{"reaction": "CS(=O)(=O)C(CBr)C(=O)NCCN + methane, C ⇌ CCNC(=O)C(CBr)S(C)(=O)=O + methylamine, CN", "delta_h_kcal_per_mol": 6.4}
{"reaction": "CS(=O)(=O)C(CBr)C(=O)NCCN + ammonia, N ⇌ CS(=O)(=O)C(CN)C(=O)NCCN + hydrogen bromide, Br", "delta_h_kcal_per_mol": 3.5}
{"reaction": "CS(=O)(=O)C(CBr)C(=O)NCCN + hydrogen chloride, Cl ⇌ CS(=O)(=O)C(CCl)C(=O)NCCN + hydrogen bromide, Br", "delta_h_kcal_per_mol": 4.2}
{"reaction": "CS(=O)(=O)C(CBr)C(=O)NCCN + methane, C ⇌ ethylamine, CCN + CNC(=O)C(CBr)S(C)(=O)=O", "delta_h_kcal_per_mol": 6.8}
{"reaction": "CS(=O)(=O)C(CBr)C(=O)NCCN ⇌ C=C(C(=O)NCCN)S(C)(=O)=O + hydrogen bromide, Br", "delta_h_kcal_per_mol": 17.1}
{"reaction": "O=C(O)c1cccc(C(F)(F)F)n1 + methanol, CO ⇌ COC(=O)c1cccc(C(F)(F)F)n1 + water, O", "delta_h_kcal_per_mol": -2.5}
{"reaction": "O=C(O)c1cccc(C(F)(F)F)n1 + nitric acid, O[N+](=O)[O-] ⇌ O=C(O)c1ccc([N+](=O)[O-])c(C(F)(F)F)n1 + water, O", "delta_h_kcal_per_mol": -17.8}
{"reaction": "O=C(O)c1cccc(C(F)(F)F)n1 + methylamine, CN ⇌ CNC(=O)c1cccc(C(F)(F)F)n1 + water, O", "delta_h_kcal_per_mol": -10.1}
{"reaction": "O=C(O)c1cccc(C(F)(F)F)n1 ⇌ 2-trifluoromethylpyridine, FC(F)(F)c1ccccn1 + carbon dioxide, O=C=O", "delta_h_kcal_per_mol": -4.3}
{"reaction": "O=C(O)c1cccc(C(F)(F)F)n1 + nitric acid, O[N+](=O)[O-] ⇌ O=C(O)c1nc(C(F)(F)F)ccc1[N+](=O)[O-] + water, O", "delta_h_kcal_per_mol": -17.3}
{"reaction": "O=C(O)c1cccc(C(F)(F)F)n1 + chlorine, ClCl ⇌ O=C(O)c1nc(C(F)(F)F)ccc1Cl + hydrogen chloride, Cl", "delta_h_kcal_per_mol": -22.4}
{"reaction": "O=C(O)c1cccc(C(F)(F)F)n1 + chlorine, ClCl ⇌ O=C(O)c1cc(Cl)cc(C(F)(F)F)n1 + hydrogen chloride, Cl", "delta_h_kcal_per_mol": -26.8}
{"reaction": "CC(=O)CC(C)Cl + water, O ⇌ CC(Cl)CC(C)(O)O", "delta_h_kcal_per_mol": -6.0}
{"reaction": "CC(=O)CC(C)Cl + water, O ⇌ CC(=O)CC(C)O + hydrogen chloride, Cl", "delta_h_kcal_per_mol": 2.7}
{"reaction": "CC(=O)CC(C)Cl + hydrogen, [H][H] ⇌ CC(O)CC(C)Cl", "delta_h_kcal_per_mol": -14.6}
{"reaction": "CC(=O)CC(C)Cl + methane, C ⇌ ethane, CC + CC(Cl)CC=O", "delta_h_kcal_per_mol": 10.3}
{"reaction": "CC(=O)CC(C)Cl + methylamine, CN ⇌ CN=C(C)CC(C)Cl + water, O", "delta_h_kcal_per_mol": 0.2}
{"reaction": "CC(=O)CC(C)Cl ⇌ CC=CC(C)=O + hydrogen chloride, Cl", "delta_h_kcal_per_mol": 13.7}
{"reaction": "CC(=O)CC(C)Cl + hydroxylamine, NO ⇌ CC(CC(C)Cl)=NO + water, O", "delta_h_kcal_per_mol": -11.0}
{"reaction": "CC(=O)CC(C)Cl + hydrogen cyanide, C#N ⇌ CC(Cl)CC(C)(O)C#N", "delta_h_kcal_per_mol": -11.0}